## Conformers, computed (gas phase, atoms numbered as in the SMILES, hydrogens last, machine-learned potential, ±0.1 kcal/mol)

### C=C(/C=C\COC)CC(=O)O

| conformer | shape | ΔE (kcal/mol) |
| --- | --- | --- |
| 1 | C1-C2-C3-C4 50°; C3-C4-C5-O6 -97°; C4-C5-O6-C7 -180°; C1-C2-C8-C9 -111°; C2-C8-C9-O10 19° | 0.00 |
| 2 | C1-C2-C3-C4 -42°; C3-C4-C5-O6 -146°; C4-C5-O6-C7 -179°; C1-C2-C8-C9 -114°; C2-C8-C9-O10 1° | 0.21 |
| 3 | C1-C2-C3-C4 46°; C3-C4-C5-O6 144°; C4-C5-O6-C7 180°; C1-C2-C8-C9 -121°; C2-C8-C9-O10 -126° | 0.25 |
| 4 | C1-C2-C3-C4 -47°; C3-C4-C5-O6 -136°; C4-C5-O6-C7 71°; C1-C2-C8-C9 -115°; C2-C8-C9-O10 7° | 0.34 |
| 5 | C1-C2-C3-C4 66°; C3-C4-C5-O6 -129°; C4-C5-O6-C7 73°; C1-C2-C8-C9 -112°; C2-C8-C9-O10 14° | 0.70 |

### C=C(/C=C/COC)CCO

| conformer | shape | ΔE (kcal/mol) |
| --- | --- | --- |
| 1 | C1-C2-C3-C4 179°; C3-C4-C5-O6 -124°; C4-C5-O6-C7 -177°; C1-C2-C8-C9 98°; C2-C8-C9-O10 -64° | 0.00 |
| 2 | C1-C2-C3-C4 179°; C3-C4-C5-O6 -10°; C4-C5-O6-C7 -81°; C1-C2-C8-C9 98°; C2-C8-C9-O10 -63° | 0.40 |
| 3 | C1-C2-C3-C4 -178°; C3-C4-C5-O6 -10°; C4-C5-O6-C7 -82°; C1-C2-C8-C9 -98°; C2-C8-C9-O10 63° | 0.41 |
| 4 | C1-C2-C3-C4 -178°; C3-C4-C5-O6 -1°; C4-C5-O6-C7 -180°; C1-C2-C8-C9 -11°; C2-C8-C9-O10 -67° | 0.97 |
| 5 | C1-C2-C3-C4 -178°; C3-C4-C5-O6 -123°; C4-C5-O6-C7 70°; C1-C2-C8-C9 -101°; C2-C8-C9-O10 -176° | 1.23 |

### C=C(/C=C\COC)[S@](C)=O

| conformer | shape | ΔE (kcal/mol) |
| --- | --- | --- |
| 1 | C1-C2-C3-C4 -42°; C3-C4-C5-O6 -145°; C4-C5-O6-C7 -177°; C1-C2-S8-C9 113° | 0.00 |
| 2 | C1-C2-C3-C4 -47°; C3-C4-C5-O6 -137°; C4-C5-O6-C7 71°; C1-C2-S8-C9 113° | 0.20 |
| 3 | C1-C2-C3-C4 -62°; C3-C4-C5-O6 127°; C4-C5-O6-C7 -73°; C1-C2-S8-C9 114° | 1.26 |
| 4 | C1-C2-C3-C4 130°; C3-C4-C5-O6 -142°; C4-C5-O6-C7 -179°; C1-C2-S8-C9 111° | 1.30 |
| 5 | C1-C2-C3-C4 -43°; C3-C4-C5-O6 -142°; C4-C5-O6-C7 -83°; C1-C2-S8-C9 112° | 1.38 |

### C=C(/C=C/COC)c1ccc(F)cc1

| conformer | shape | ΔE (kcal/mol) |
| --- | --- | --- |
| 1 | C1-C2-C3-C4 -170°; C3-C4-C5-O6 125°; C4-C5-O6-C7 177°; C1-C2-C8-C9 -127° | 0.00 |
| 2 | C1-C2-C3-C4 180°; C3-C4-C5-O6 0°; C4-C5-O6-C7 180°; C1-C2-C8-C9 -90° | 0.37 |
| 3 | C1-C2-C3-C4 -171°; C3-C4-C5-O6 -11°; C4-C5-O6-C7 -80°; C1-C2-C8-C9 -125° | 0.39 |
| 4 | C1-C2-C3-C4 179°; C3-C4-C5-O6 -123°; C4-C5-O6-C7 71°; C1-C2-C8-C9 -86° | 0.58 |
| 5 | C1-C2-C3-C4 169°; C3-C4-C5-O6 -118°; C4-C5-O6-C7 -73°; C1-C2-C8-C9 -51° | 1.01 |

### C=C(/C=C/Cc1ccccc1)B(O)O

| conformer | shape | ΔE (kcal/mol) |
| --- | --- | --- |
| 1 | C1-C2-C3-C4 161°; C3-C4-C5-C6 -118°; C4-C5-C6-C7 59°; C1-C2-B12-O13 151°; C2-B12-O13-H26 1° | 0.00 |
| 2 | C1-C2-C3-C4 -180°; C3-C4-C5-C6 1°; C4-C5-C6-C7 90°; C1-C2-B12-O13 147°; C2-B12-O13-H26 -179° | 0.71 |
| 3 | C1-C2-C3-C4 -179°; C3-C4-C5-C6 -118°; C4-C5-C6-C7 52°; C1-C2-B12-O13 148°; C2-B12-O13-H26 -179° | 0.91 |

### C=C(/C=C\Cc1ccccc1)B(O)O

| conformer | shape | ΔE (kcal/mol) |
| --- | --- | --- |
| 1 | C1-C2-C3-C4 82°; C3-C4-C5-C6 71°; C4-C5-C6-C7 -120°; C1-C2-B12-O13 13°; C2-B12-O13-H26 -178° | 0.00 |
| 2 | C1-C2-C3-C4 155°; C3-C4-C5-C6 -41°; C4-C5-C6-C7 -38°; C1-C2-B12-O13 -39°; C2-B12-O13-H26 -14° | 1.26 |
| 3 | C1-C2-C3-C4 -73°; C3-C4-C5-C6 -70°; C4-C5-C6-C7 -56°; C1-C2-B12-O13 -35°; C2-B12-O13-H26 -5° | 2.15 |
| 4 | C1-C2-C3-C4 -58°; C3-C4-C5-C6 -35°; C4-C5-C6-C7 129°; C1-C2-B12-O13 164°; C2-B12-O13-H26 -3° | 3.49 |